# Bond dissociation enthalpies (computed, gas phase, 298.15 K, some bonds left out, from a machine-learned potential, ±0.6 kcal/mol)

## O=[N+]([O-])C1CCC(C2CC2)CC1Cl

bond,radicals formed,bond dissociation enthalpy (kcal/mol)
C-C,O=[N+]([O-])C1CC[CH]CC1Cl + [CH]1CC1,99.0
C-Cl,O=[N+]([O-])C1[CH]CC(C2CC2)CC1 + [Cl],84.3
C-H,O=[N+]([O-])[C]1CCC(C2CC2)CC1Cl + [H],94.9
C-H,O=[N+]([O-])C1[CH]CC(C2CC2)CC1Cl + [H],100.9
C-H,O=[N+]([O-])C1C[CH]C(C2CC2)CC1Cl + [H],99.9
C-H,O=[N+]([O-])C1CC[C](C2CC2)CC1Cl + [H],96.5
C-H,O=[N+]([O-])C1CCC([C]2CC2)CC1Cl + [H],106.8
C-H,O=[N+]([O-])C1CCC(C2[CH]C2)CC1Cl + [H],109.0
C-H,O=[N+]([O-])C1CCC(C2CC2)[CH]C1Cl + [H],99.6
C-H,O=[N+]([O-])C1CCC(C2CC2)C[C]1Cl + [H],96.0
C-N,O=[N+][O-] + ClC1[CH]CCC(C2CC2)C1,62.6

## O=[N+]([O-])C1CCC(O)CC1[N+](=O)[O-]

bond,radicals formed,bond dissociation enthalpy (kcal/mol)
C-O,O=[N+]([O-])C1C[CH]CCC1[N+](=O)[O-] + [OH],96.0
C-H,O=[N+]([O-])C1[CH]CC(O)CC1[N+](=O)[O-] + [H],101.4
C-H,O=[N+]([O-])C1C[CH]C(O)CC1[N+](=O)[O-] + [H],101.9
C-H,O=[N+]([O-])C1CC[C](O)CC1[N+](=O)[O-] + [H],95.4
O-H,[O]C1CCC([N+](=O)[O-])C([N+](=O)[O-])C1 + [H],108.3
C-H,O=[N+]([O-])C1[CH]C(O)CCC1[N+](=O)[O-] + [H],102.0
C-N,O=[N+][O-] + O=[N+]([O-])C1[CH]CCC(O)C1,61.0
C-N,O=[N+]([O-])C1[CH]CC(O)CC1 + O=[N+][O-],60.5

## O=[N+]([O-])C1CCC(S)CC1C(F)(F)F

bond,radicals formed,bond dissociation enthalpy (kcal/mol)
C-S,O=[N+]([O-])C1CC[CH]CC1C(F)(F)F + [SH],74.4
C-C,O=[N+]([O-])C1[CH]CC(S)CC1 + F[C](F)F,98.0
C-F,O=[N+]([O-])C1CCC(S)CC1[C](F)F + [F],126.2
C-H,O=[N+]([O-])[C]1CCC(S)CC1C(F)(F)F + [H],95.9
C-H,O=[N+]([O-])C1[CH]CC(S)CC1C(F)(F)F + [H],100.9
C-H,O=[N+]([O-])C1C[CH]C(S)CC1C(F)(F)F + [H],100.3
C-H,O=[N+]([O-])C1CC[C](S)CC1C(F)(F)F + [H],93.6
S-H,O=[N+]([O-])C1CCC([S])CC1C(F)(F)F + [H],88.0
C-H,O=[N+]([O-])C1CCC(S)[CH]C1C(F)(F)F + [H],100.3
C-H,O=[N+]([O-])C1CCC(S)C[C]1C(F)(F)F + [H],99.4
C-N,O=[N+][O-] + FC(F)(F)C1[CH]CCC(S)C1,59.6

## O=[N+]([O-])C1CCC(c2ccccc2)C(CO)C1

bond,radicals formed,bond dissociation enthalpy (kcal/mol)
C-C,O=[N+]([O-])C1CC[CH]C(CO)C1 + [c]1ccccc1,102.9
C-C,O=[N+]([O-])C1C[CH]C(c2ccccc2)CC1 + [CH2]O,86.5
C-O,[CH2]C1CC([N+](=O)[O-])CCC1c1ccccc1 + [OH],94.9
C-H,O=[N+]([O-])[C]1CCC(c2ccccc2)C(CO)C1 + [H],94.9
C-H,O=[N+]([O-])C1[CH]CC(c2ccccc2)C(CO)C1 + [H],100.9
C-H,O=[N+]([O-])C1C[CH]C(c2ccccc2)C(CO)C1 + [H],99.1
C-H,O=[N+]([O-])C1CC[C](c2ccccc2)C(CO)C1 + [H],90.6
C-H,O=[N+]([O-])C1CCC(c2[c]cccc2)C(CO)C1 + [H],111.8
C-H,O=[N+]([O-])C1CCC(c2c[c]ccc2)C(CO)C1 + [H],112.6
C-H,O=[N+]([O-])C1CCC(c2cc[c]cc2)C(CO)C1 + [H],113.1
C-H,O=[N+]([O-])C1CCC(c2ccccc2)[C](CO)C1 + [H],99.2
C-H,O=[N+]([O-])C1CCC(c2ccccc2)C([CH]O)C1 + [H],95.7
O-H,[O]CC1CC([N+](=O)[O-])CCC1c1ccccc1 + [H],104.7
C-H,O=[N+]([O-])C1[CH]C(CO)C(c2ccccc2)CC1 + [H],99.6
C-N,O=[N+][O-] + OCC1C[CH]CCC1c1ccccc1,63.1

## OC1CCC(C(F)(F)F)CC1O

bond,radicals formed,bond dissociation enthalpy (kcal/mol)
C-O,[OH] + OC1[CH]CCC(C(F)(F)F)C1,97.7
C-C,OC1C[CH]CCC1O + F[C](F)F,100.4
C-F,OC1CCC([C](F)F)CC1O + [F],127.9
C-O,OC1[CH]CC(C(F)(F)F)CC1 + [OH],98.4
O-H,[O]C1CCC(C(F)(F)F)CC1O + [H],106.3
C-H,O[C]1CCC(C(F)(F)F)CC1O + [H],93.9
C-H,OC1[CH]CC(C(F)(F)F)CC1O + [H],100.3
C-H,OC1C[CH]C(C(F)(F)F)CC1O + [H],99.6
C-H,OC1CC[C](C(F)(F)F)CC1O + [H],99.7
C-H,OC1[CH]C(C(F)(F)F)CCC1O + [H],100.9
C-H,O[C]1CC(C(F)(F)F)CCC1O + [H],94.3
O-H,[O]C1CC(C(F)(F)F)CCC1O + [H],106.8

## OC1CCC(Cc2ccccc2)C(O)C1

bond,radicals formed,bond dissociation enthalpy (kcal/mol)
C-O,[OH] + OC1C[CH]CCC1Cc1ccccc1,97.4
C-C,OC1[CH]CCC(O)C1 + [CH2]c1ccccc1,80.0
C-C,[CH2]C1CCC(O)CC1O + [c]1ccccc1,104.8
C-O,OC1C[CH]C(Cc2ccccc2)CC1 + [OH],97.6
O-H,[O]C1CCC(Cc2ccccc2)C(O)C1 + [H],107.3
C-H,O[C]1CCC(Cc2ccccc2)C(O)C1 + [H],95.9
C-H,OC1[CH]CC(Cc2ccccc2)C(O)C1 + [H],101.9
C-H,OC1C[CH]C(Cc2ccccc2)C(O)C1 + [H],101.4
C-H,OC1CC[C](Cc2ccccc2)C(O)C1 + [H],100.1
C-H,OC1CCC([CH]c2ccccc2)C(O)C1 + [H],90.0
C-H,OC1CCC(Cc2[c]cccc2)C(O)C1 + [H],114.0
C-H,OC1CCC(Cc2c[c]ccc2)C(O)C1 + [H],112.3
C-H,OC1CCC(Cc2cc[c]cc2)C(O)C1 + [H],113.0
C-H,O[C]1CC(O)CCC1Cc1ccccc1 + [H],96.1
O-H,[O]C1CC(O)CCC1Cc1ccccc1 + [H],106.7
C-H,OC1[CH]C(O)C(Cc2ccccc2)CC1 + [H],102.6

## BrC1CCCC1Cc1ccccc1

bond,radicals formed,bond dissociation enthalpy (kcal/mol)
C-Br,[Br] + [CH]1CCCC1Cc1ccccc1,71.0
C-C,BrC1[CH]CCC1 + [CH2]c1ccccc1,72.5
C-C,[CH2]C1CCCC1Br + [c]1ccccc1,104.3
C-H,Br[C]1CCCC1Cc1ccccc1 + [H],95.8
C-H,BrC1[CH]CCC1Cc1ccccc1 + [H],94.0
C-H,BrC1C[CH]CC1Cc1ccccc1 + [H],97.3
C-H,BrC1CC[CH]C1Cc1ccccc1 + [H],97.4
C-H,BrC1CCC[C]1Cc1ccccc1 + [H],90.9
C-H,BrC1CCCC1[CH]c1ccccc1 + [H],89.1
C-H,BrC1CCCC1Cc1[c]cccc1 + [H],112.2
C-H,BrC1CCCC1Cc1c[c]ccc1 + [H],112.5
C-H,BrC1CCCC1Cc1cc[c]cc1 + [H],112.9

## C#CC1CCCC1C

bond,radicals formed,bond dissociation enthalpy (kcal/mol)
C-C,[C]#C + CC1[CH]CCC1,122.8
C-C,C#CC1[CH]CCC1 + [CH3],88.4
C-H,[C]#CC1CCCC1C + [H],133.0
C-H,C#C[C]1CCCC1C + [H],85.1
C-H,C#CC1[CH]CCC1C + [H],97.5
C-H,C#CC1C[CH]CC1C + [H],96.4
C-H,C#CC1CC[CH]C1C + [H],96.8
C-H,C#CC1CCC[C]1C + [H],95.9
C-H,C#CC1CCCC1[CH2] + [H],101.8